Calculated positions (Å), relaxed positions (Å), forces (kcal/mol/Å, ±0.2) and work on the way back, half of force times distance (kcal/mol), a distorted molecule. Atoms in the order of the SMILES, hydrogens last

COCCC(CN)CN:

25
positions, relaxed positions, forces, work
C -0.828 2.157 2.669 -0.852 2.151 2.660 -45.8 -8.0 -19.8 0.7
O -0.542 1.764 1.353 -0.502 1.767 1.352 24.7 -13.0 0.9 0.5
C 0.662 0.967 1.340 0.672 0.983 1.338 -6.1 20.8 -5.2 0.1
C 0.992 0.617 -0.085 0.996 0.611 -0.092 1.1 -3.8 -22.7 0.1
C -0.136 -0.159 -0.803 -0.120 -0.154 -0.803 52.4 -19.5 28.8 0.4
C 0.273 -0.448 -2.201 0.293 -0.462 -2.236 14.6 12.8 -41.2 0.8
N -0.845 -0.968 -2.975 -0.852 -0.950 -3.007 -21.1 14.0 3.5 0.1
C -0.567 -1.398 -0.043 -0.523 -1.428 -0.063 55.4 -40.9 -55.1 2.4
N 0.641 -2.311 0.181 0.631 -2.303 0.161 -54.9 15.2 -59.0 0.9
H -1.022 1.298 3.283 -1.022 1.277 3.297 2.8 -14.1 12.4 0.2
H -1.770 2.708 2.635 -1.769 2.730 2.595 4.2 2.8 -0.7 0.0
H -0.088 2.760 3.101 -0.069 2.766 3.116 29.5 20.1 12.9 0.4
H 0.524 0.065 1.961 0.520 0.088 1.958 0.4 6.4 -2.5 0.1
H 1.499 1.563 1.742 1.502 1.547 1.782 -6.8 -4.4 4.3 0.1
H 1.172 1.524 -0.723 1.211 1.526 -0.647 1.1 -13.1 20.8 0.8
H 1.923 0.013 -0.078 1.911 0.014 -0.097 -9.8 7.0 -3.1 0.1
H -0.952 0.459 -0.813 -1.001 0.493 -0.833 -50.9 40.6 -3.1 2.0
H 0.751 0.463 -2.694 0.753 0.432 -2.673 -13.0 -17.5 16.1 0.4
H 1.022 -1.216 -2.246 1.050 -1.247 -2.220 12.8 -8.4 7.9 0.4
H -0.564 -1.302 -3.872 -0.553 -1.300 -3.906 10.0 -7.7 -10.2 0.2
H -1.481 -0.206 -3.192 -1.495 -0.192 -3.189 -1.5 -3.0 4.1 0.0
H -1.243 -1.932 -0.714 -1.230 -1.964 -0.693 -1.3 -1.1 7.8 0.1
H -1.028 -1.159 0.844 -1.044 -1.158 0.862 -27.6 13.6 46.2 0.6
H 0.307 -3.227 0.377 0.321 -3.238 0.380 -3.4 -15.8 5.8 0.1
H 1.133 -1.989 0.938 1.172 -1.989 0.956 33.2 17.1 51.0 1.1

Sum of the work: 12.7 kcal/mol. Energy above the relaxed shape: 12.5 kcal/mol